**Deprotonation enthalpies of O=C1OC(Br)CC1S (computed, gas phase, 298.15 K, ±0.5 kcal/mol)**

ion formed: atom, deprotonation enthalpy (kcal/mol)
O=C1OC(Br)CC1[S-]: S, 333.6
O=C1OC(Br)C[C-]1S: C, 344.8